Computed electron affinities of radicals (isolated molecules, 298.15 K, machine-learned potential, ±0.5 kcal/mol)

{"radical": "[CH2]C(=O)CN=CCS(C)(=O)=O", "anion": "[CH2-]C(=O)CN=CCS(C)(=O)=O", "electron_affinity_kcal_per_mol": 60.6}
{"radical": "CC(=O)[CH]N=CCS(C)(=O)=O", "anion": "CC(=O)[CH-]N=CCS(C)(=O)=O", "electron_affinity_kcal_per_mol": 58.9}
{"radical": "CC(=O)CN=C[CH]S(C)(=O)=O", "anion": "CC(=O)CN=C[CH-]S(C)(=O)=O", "electron_affinity_kcal_per_mol": 70.6}
{"radical": "[CH2]S(=O)(=O)CC=NCC(C)=O", "anion": "[CH2-]S(=O)(=O)CC=NCC(C)=O", "electron_affinity_kcal_per_mol": 59.5}